Reaction thermochemistry (computed, gas phase, 298.15 K, ±2 kJ/mol)

reaction	ΔH (kJ/mol)	Gibbs energy of reaction (kJ/mol)
CN=C(CCl)OC + methane, C -> chloroethane, CCCl + CN=COC	8.6	3.0
NC(=O)c1ncsn1 + chlorine, ClCl -> NC(=O)c1nsc(Cl)n1 + hydrogen chloride, Cl	-109.2	-107.0
CC(N)(O)S(C)(=O)=O -> C=C(N)S(C)(=O)=O + water, O	65.7	21.5
C=CCC=NCOC + hydrogen bromide, Br -> COCN=CCC(C)Br	-79.8	-33.1
C=CCCC(C=C)CN + hydrogen bromide, Br -> C=CC(CN)CCCCBr	-68.5	-18.6
CC(C)(C)CC#CCN + hydrogen, [H][H] -> CC(C)(C)CC=CCN	-160.3	-121.1
C=C(OC(C)=O)C1CC1 + hydrogen, [H][H] -> C=C(OC(C)=O)C(C)C	-157.0	-123.2
CSc1nc(Cl)co1 + hydrogen peroxide, OO -> CS(=O)c1nc(Cl)co1 + water, O	-178.1	-172.2